# Conformers of COc1c[nH]nc1C(=O)[C@H](N)OC (calculated, gas phase, atoms numbered as in the SMILES, hydrogens last, ±0.004 eV)

conformer: shape | relative energy (eV)
- 1: C1-O2-C3-C4 -1°; N6-C7-C8-O9 -170°; C7-C8-C10-N11 -164°; C8-C10-N11-H20 -28°; C8-C10-O12-C13 -168° | 0.000
- 2: C1-O2-C3-C4 1°; N6-C7-C8-O9 -173°; C7-C8-C10-N11 -149°; C8-C10-N11-H20 -44°; C8-C10-O12-C13 64° | 0.012
- 3: C1-O2-C3-C4 1°; N6-C7-C8-O9 179°; C7-C8-C10-N11 -134°; C8-C10-N11-H20 -171°; C8-C10-O12-C13 -72° | 0.022
- 4: C1-O2-C3-C4 -118°; N6-C7-C8-O9 178°; C7-C8-C10-N11 -132°; C8-C10-N11-H20 -172°; C8-C10-O12-C13 -74° | 0.028